# Enthalpies of isomers of C15H21N3OSi, computed (isolated molecules, 298.15 K, ±0.3 kcal/mol)

isomer,ΔH relative to the lowest isomer listed (kcal/mol)
C[Si](C)(C)c1cc(/C=C\n2cncn2)ccc1CCO,1.6
C[Si](C)(C)c1cc(/C=C/n2cncn2)ccc1CCO,0.0